**Geometry, computed (gas phase, Å, at the energy minimum)**

50
C16H26N4O2P2
C 0.0629 4.2449 0.7938
H -0.9583 1.7460 0.6580
C 0.3234 -0.6124 -3.1837
C -2.6627 -2.9717 -3.0409
H 0.4980 4.1217 1.7824
H -1.3134 2.9660 4.5619
H -1.3075 3.4770 -1.6266
N 2.5073 -4.2492 1.4793
P 1.0729 0.5443 1.2749
H 1.2043 -0.9251 -3.7483
H -0.9191 -0.3159 -0.6925
H 0.9653 -2.8358 -1.7407
H -1.1668 -0.4310 1.7040
C 1.0456 1.5961 2.7821
O -0.2694 1.9505 3.1585
C -2.1611 -4.0142 -2.2708
N 2.7467 -3.4200 2.4679
C -0.4014 0.5721 -1.0647
H -0.2337 0.0774 -3.8226
N 1.4398 -3.7930 0.8728
C -0.0405 1.4819 0.1233
H 0.2838 5.2564 0.4524
H -1.1263 1.0921 -1.6958
H 1.3892 0.9832 -2.2092
H 1.6606 2.4879 2.6086
H 0.0076 4.5621 -2.1141
C 1.0859 -2.6788 1.5551
H 1.4319 -0.5264 -1.3353
C -0.0484 -2.8668 -2.1188
H -1.0184 4.1213 0.8704
C -1.8566 -1.8776 -3.3425
H 3.5296 -3.5371 3.0867
H 0.2844 3.6575 4.1971
C -0.8498 -3.9574 -1.8077
H -0.4471 -4.7497 -1.1928
P 0.8009 3.0625 -0.4086
O 0.0213 -1.9777 1.2036
H -2.2542 -1.0647 -3.9376
C -0.2409 3.5340 -1.8504
H -3.6808 -3.0057 -3.4039
C -0.1389 -0.7252 1.8958
C 0.7787 0.1233 -1.9213
H 1.5331 1.0179 3.5782
H -0.0210 2.9058 -2.7118
H -2.7870 -4.8621 -2.0301
C -0.2776 2.7287 4.3368
H 0.1601 2.1776 5.1741
N 1.8906 -2.4063 2.5740
H -0.0019 -0.8731 2.9670
C -0.5409 -1.8111 -2.8879
SMILES: COC[P@@](COc1nn[nH]n1)[C@H](CCCc1ccccc1)P(C)C

49
C18H28N2Si
H 2.5377 2.5552 0.5045
C -0.8115 0.8704 -1.9918
C 2.9597 1.0741 1.9945
H -4.4247 -0.6059 0.4184
H 1.5532 -1.6256 -1.3606
H -2.6717 0.7787 -0.9053
H -2.1405 -0.7512 -1.5630
N 1.2402 0.3050 0.5088
H -0.7215 0.6084 -5.3837
H -1.4456 -0.5064 3.5139
H 0.4063 1.6056 -4.4677
C 0.5604 -1.1755 -1.2951
H -0.4939 1.7923 -1.5002
H -4.5983 -1.2779 2.0384
N 4.6553 1.6172 3.6214
C -1.1513 -0.1852 0.2937
H -1.7445 2.2138 -3.4689
C 4.8068 2.7929 3.0107
C -1.4152 1.1795 -3.3772
C 0.2916 -0.7386 0.1439
H 4.2478 4.1499 1.4421
C -0.3291 0.8018 -4.3864
H -2.6914 -2.9882 -0.4934
C 3.1358 2.3097 1.3705
C 4.0755 3.1818 1.8892
H -3.9655 0.3536 1.8249
Si -2.2292 -1.3436 1.3136
C -2.2716 -3.0353 0.5128
H 5.5471 3.4570 3.4373
H -0.5238 -1.9308 3.0335
H 1.2743 -0.6958 -4.1803
H -2.8881 -3.7224 1.0948
H -2.2915 0.5456 -3.5390
C 0.3178 -0.4181 -3.7376
H 0.4410 -1.6078 0.8026
H -0.1606 -1.9569 -1.5524
C -3.9642 -0.6543 1.4061
H 1.9206 -0.8467 2.0884
H -0.3525 -1.2787 -3.8288
C -1.5205 -1.4864 3.0397
C -1.7865 0.1582 -1.0627
C 0.4396 -0.0096 -2.2680
H 1.3256 0.6179 -2.1569
H -2.1551 -2.1128 3.6687
C 1.9813 0.0890 1.5185
H -1.2734 -3.4702 0.4382
C 3.7443 0.7864 3.1089
H 3.6302 -0.1660 3.6149
H -1.0702 0.7461 0.8664
SMILES: C[Si](C)(C)[C@@H]1C[C@@H]2CCC[C@@H]2C[C@H]1/N=C/c1cccnc1

49
C18H28N2Si
C 3.0206 0.9645 -0.4653
Si 2.3404 -0.7784 -0.4096
H 1.0131 -0.6803 1.6055
H -0.7861 1.2471 -2.9407
C 0.7143 -0.8022 0.5534
H -2.2892 -3.6845 0.2194
C -0.1643 2.7915 -1.5574
C 2.1349 -1.4387 -2.1456
H 1.4101 -0.8536 -2.7108
C -2.1732 -3.3716 1.2596
H 3.1142 1.3882 0.5365
H 0.3232 1.3070 0.5030
H 1.0319 6.3867 -1.1322
C -0.2172 0.3887 0.2512
C -0.5449 1.3967 -1.8878
H 3.7144 -1.5197 1.5268
C -1.5062 0.3261 1.0901
H -0.2870 5.3263 0.6812
C -3.4081 -1.3003 1.8082
C -0.0098 -2.1550 0.4364
H -3.2220 -0.9286 2.8191
H 4.5222 -1.8793 0.0016
N 0.9778 4.7570 -2.3834
H -1.2403 0.4828 2.1410
H 0.7900 3.0237 -3.4683
H -2.4603 -1.1554 -0.1129
C -3.5198 -2.8462 1.8170
H 4.0139 0.9669 -0.9179
H -2.1782 1.1373 0.7957
H -4.3135 -0.8155 1.4445
C -0.4848 3.4629 -0.3775
H -4.3533 -3.1844 1.2036
H -0.3068 -2.3232 -0.6025
C 0.6784 5.3692 -1.2349
H 0.6688 -2.9661 0.7152
C -1.2479 -2.1607 1.3119
H -1.7916 -4.2264 1.8170
N -0.5819 0.3515 -1.1607
C 3.5544 -1.8710 0.5061
H -1.0756 2.9845 0.3891
H 2.3896 1.6338 -1.0521
H 3.0887 -1.4145 -2.6761
H 1.7889 -2.4735 -2.1324
C -0.0549 4.7721 -0.2166
H -0.9376 -2.0014 2.3546
C -2.1867 -1.0200 0.9394
H 3.2024 -2.9023 0.5588
C 0.5480 3.5042 -2.5266
H -3.6992 -3.2158 2.8253
SMILES: C[Si](C)(C)[C@@H]1C[C@@H]2CCC[C@H]2C[C@@H]1/N=C\c1cccnc1

49
C18H28N2Si
H 3.5512 -4.3767 -0.0621
H 0.2895 -1.1957 1.7550
C 1.9860 -1.5277 -0.4283
H 2.8860 -2.9296 -1.7803
H 1.9151 1.8911 -1.1243
H -2.4301 -1.5954 2.8491
C -0.8993 -1.0603 -0.0639
H -4.0898 -0.7399 -0.9769
H -4.0393 -1.0111 2.4310
C 0.0085 -0.0692 -0.8179
C 1.3494 2.7844 -0.8973
H -1.6531 4.2493 -1.3689
Si -2.3966 -0.2373 0.7551
H -2.6734 1.7467 2.2077
C 3.1659 -2.3824 -0.8773
H -0.4340 6.0435 -0.1256
C 1.1962 -0.7792 -1.4804
H -0.7151 -2.6034 1.4524
C -3.1146 -1.4192 2.0188
C 3.3895 -3.3632 0.3011
C 0.0180 2.8984 -1.3069
H 2.3071 -2.6849 2.0736
C 2.1127 -3.2761 1.1756
C -0.7295 1.8439 -2.0360
H 4.2724 -3.0887 0.8764
H -3.3524 -2.3856 1.5700
H -4.6017 0.6094 0.0359
H 0.4031 0.6492 -0.0873
H 4.0540 -1.7973 -1.1122
H -3.4018 0.8561 -1.2431
H 1.7576 -4.2534 1.5000
H -1.4910 2.0823 0.9447
N -0.7688 0.5830 -1.8602
C -3.7447 0.1655 -0.4749
H 0.8106 -1.4765 -2.2298
C 1.3585 4.8695 0.0257
H 1.8156 -0.0511 -2.0107
N 2.0152 3.7396 -0.2466
C 0.0428 5.1026 -0.3572
C 1.1072 -2.5355 0.2996
H 1.9159 5.6246 0.5644
H -1.2878 -1.7635 -0.8126
C -0.6299 4.1055 -1.0451
H -1.0367 1.1103 2.3426
H -1.3824 2.2313 -2.8192
C -0.0780 -1.8630 0.9652
C -1.8453 1.3191 1.6393
H 0.7229 -3.2322 -0.4583
H 2.3444 -0.8070 0.3206
SMILES: C[Si](C)(C)[C@@H]1C[C@@H]2CCC[C@H]2C[C@H]1/N=C\c1cccnc1

30
C9H12BrN3O4S
C 0.2046 3.7039 -1.6742
H -0.8180 4.0155 -1.8879
H 0.6607 3.3532 -2.5974
H 0.3930 -2.1635 1.4221
O -0.3387 -2.6629 -2.1797
O -1.1057 1.0714 1.6807
C 0.7352 1.4270 -0.8225
C -1.5970 -1.3224 1.5570
H 1.6144 -3.8221 -1.2763
H -0.9160 -0.5384 -0.7953
H 0.5416 0.0117 2.3281
C 0.7500 0.3259 0.1930
N 1.7567 -2.8812 -0.9382
H -0.8056 -2.8243 0.3219
H 0.7437 4.5888 -1.3347
H 1.1545 1.1671 -1.7848
N -2.7075 -2.0077 1.9789
C 0.2993 0.7717 1.5879
C -1.8415 -0.0190 1.8620
C -0.0173 -0.9245 -0.3031
Br 2.6582 -0.1119 0.5523
S 0.7175 -1.8496 -1.6682
C -0.4579 -1.9052 0.7905
H 2.7155 -2.5684 -0.9770
C 0.2225 2.6424 -0.6227
N -3.5583 -1.2461 2.4905
H -0.2274 2.9021 0.3280
O 1.4258 -0.9440 -2.5128
H 0.8141 1.6922 1.8439
O -3.0163 0.1183 2.4377
SMILES: C/C=C/[C@@]1(Br)COc2onnc2C[C@@H]1S(N)(=O)=O

30
C9H12BrN3O4S
C 0.4766 0.8956 0.4694
H -2.6050 3.0565 -2.0270
C -0.5568 0.5682 1.5513
O -0.2788 -0.1551 -2.6089
H 2.2622 -2.0676 -0.2380
C -1.7487 3.4511 -1.4796
H -0.9607 3.6795 -2.1938
O -0.1190 -0.2376 2.6552
H -0.8513 1.5036 2.0154
H -2.0101 2.1626 0.2822
H 1.7914 0.1800 -1.0561
C 1.8233 -1.3467 0.4450
O -0.4700 -2.4603 3.0355
C 0.1356 -1.5030 2.3491
N 0.0079 -3.6933 2.4675
C 0.9486 -2.0502 1.4130
C -1.2833 2.4617 -0.4627
N 0.8068 -3.4062 1.5356
H -1.4148 0.0881 1.0858
C 1.0861 -0.2711 -0.3557
H 0.5290 -2.4405 -2.9649
O -1.3170 -1.3191 -0.6664
H 0.6389 2.2354 -1.2444
H 2.6396 -0.8495 0.9694
S -0.1706 -0.9894 -1.4557
H -2.0680 4.3784 -1.0031
N 0.5490 -2.3709 -1.9584
Br 2.0117 1.7583 1.3925
C -0.0585 1.9354 -0.4701
H 0.2060 -3.1939 -1.4820
SMILES: C/C=C/[C@@]1(Br)COc2onnc2C[C@H]1S(N)(=O)=O